# Bond dissociation enthalpies (calculated, isolated molecules, 298.15 K, some bonds left out, ±0.02 eV)

## NC1COCC1S(=O)(=O)Nc1nnno1

bond,radicals formed,bond dissociation enthalpy (eV)
N-S,NC1COCC1[S](=O)=O + [NH]c1nnno1,2.913
C-S,NC1[CH]COC1 + O=[S](=O)Nc1nnno1,3.387
C-N,[NH2] (amino radical) + O=S(=O)(Nc1nnno1)C1[CH]COC1,3.751
C-H,N[C]1COCC1S(=O)(=O)Nc1nnno1 + [H] (hydrogen atom),3.925
C-H,NC1CO[CH]C1S(=O)(=O)Nc1nnno1 + [H] (hydrogen atom),4.013
C-H,NC1[CH]OCC1S(=O)(=O)Nc1nnno1 + [H] (hydrogen atom),4.102
C-H,NC1COC[C]1S(=O)(=O)Nc1nnno1 + [H] (hydrogen atom),4.257
N-H,[NH]C1COCC1S(=O)(=O)Nc1nnno1 + [H] (hydrogen atom),4.448
N-H,NC1COCC1S(=O)(=O)[N]c1nnno1 + [H] (hydrogen atom),4.475

## NC1COCCC1Br

bond,radicals formed,bond dissociation enthalpy (eV)
C-Br,NC1[CH]CCOC1 + [Br] (bromine atom),3.151
C-N,[NH2] (amino radical) + BrC1[CH]COCC1,3.713
C-H,NC1CO[CH]CC1Br + [H] (hydrogen atom),4.186
C-H,NC1[CH]OCCC1Br + [H] (hydrogen atom),4.186
C-H,NC1COC[CH]C1Br + [H] (hydrogen atom),4.253
C-H,NC1COCC[C]1Br + [H] (hydrogen atom),4.255
N-H,[NH]C1COCCC1Br + [H] (hydrogen atom),4.398

## NC1CSC1NC(=O)NC1NCCCN1

bond,radicals formed,bond dissociation enthalpy (eV)
C-N,[NH2] (amino radical) + O=C(NC1NCCCN1)NC1[CH]CS1,3.876
C-N,[NH]C(=O)NC1SCC1N + [CH]1NCCCN1,3.902
C-N,NC1[CH]SC1 + [NH]C(=O)NC1NCCCN1,3.908
C-H,NC1CSC1NC(=O)N[C]1NCCCN1 + [H] (hydrogen atom),3.974
C-H,N[C]1CSC1NC(=O)NC1NCCCN1 + [H] (hydrogen atom),4.021
C-H,NC1CS[C]1NC(=O)NC1NCCCN1 + [H] (hydrogen atom),4.032
C-H,NC1CSC1NC(=O)NC1N[CH]CCN1 + [H] (hydrogen atom),4.086
C-N,[NH]C1SCC1N + O=[C]NC1NCCCN1,4.101
C-H,NC1[CH]SC1NC(=O)NC1NCCCN1 + [H] (hydrogen atom),4.123
N-H,NC1CSC1NC(=O)NC1[N]CCCN1 + [H] (hydrogen atom),4.141
C-N,NC1CSC1N[C]=O + [NH]C1NCCCN1,4.244
C-H,NC1CSC1NC(=O)NC1NC[CH]CN1 + [H] (hydrogen atom),4.349
N-H,[NH]C1CSC1NC(=O)NC1NCCCN1 + [H] (hydrogen atom),4.379
N-H,NC1CSC1[N]C(=O)NC1NCCCN1 + [H] (hydrogen atom),4.504
N-H,NC1CSC1NC(=O)[N]C1NCCCN1 + [H] (hydrogen atom),4.703

## NC1CSCC1CCO

bond,radicals formed,bond dissociation enthalpy (eV)
C-N,[NH2] (amino radical) + OCCC1[CH]CSC1,3.835
C-C,[CH2]C1CSCC1N + [CH2]O,3.853
C-H,NC1[CH]SCC1CCO + [H] (hydrogen atom),3.901
C-C,NC1[CH]CSC1 + [CH2]CO,3.919
C-H,NC1CS[CH]C1CCO + [H] (hydrogen atom),3.932
C-H,NC1CSCC1C[CH]O + [H] (hydrogen atom),4.029
C-H,N[C]1CSCC1CCO + [H] (hydrogen atom),4.074
C-H,NC1CSC[C]1CCO + [H] (hydrogen atom),4.098
C-O,[CH2]CC1CSCC1N + [OH] (hydroxyl radical),4.184
C-H,NC1CSCC1[CH]CO + [H] (hydrogen atom),4.262
N-H,[NH]C1CSCC1CCO + [H] (hydrogen atom),4.404
O-H,NC1CSCC1CC[O] + [H] (hydrogen atom),4.633